Bond strengths (calculated, isolated molecules, 298.15 K, some bonds left out, from a machine-learned potential, ±0.02 eV)

**CC(C)c1cccnc1C(N)=O**

| bond | radicals formed | bond dissociation enthalpy (eV) |
| --- | --- | --- |
| N-H | CC(C)c1cccnc1C([NH])=O + [H] | 4.985 |
| C-H | CC(C)c1c[c]cnc1C(N)=O + [H] | 4.910 |
| C-H | CC(C)c1[c]ccnc1C(N)=O + [H] | 4.815 |
| C-H | CC(C)c1cc[c]nc1C(N)=O + [H] | 4.680 |
| C-N | CC(C)c1cccnc1[C]=O + [NH2] | 4.473 |
| C-C | C[CH]C + NC(=O)c1[c]cccn1 | 4.380 |
| C-H | [CH2]C(C)c1cccnc1C(N)=O + [H] | 4.379 |
| C-C | CC(C)c1[c]nccc1 + N[C]=O | 4.169 |
| C-H | C[C](C)c1cccnc1C(N)=O + [H] | 3.900 |
| C-C | [CH3] + C[CH]c1cccnc1C(N)=O | 3.310 |

**CC(=O)CNC(=O)NC[N+](=O)[O-]**

| bond | radicals formed | bond dissociation enthalpy (eV) |
| --- | --- | --- |
| N-H | CC(=O)CNC(=O)[N]C[N+](=O)[O-] + [H] | 4.676 |
| N-H | CC(=O)C[N]C(=O)NC[N+](=O)[O-] + [H] | 4.635 |
| C-N | CC(=O)C[NH] + O=[C]NC[N+](=O)[O-] | 4.315 |
| C-H | [CH2]C(=O)CNC(=O)NC[N+](=O)[O-] + [H] | 4.179 |
| C-N | CC(=O)CN[C]=O + [NH]C[N+](=O)[O-] | 4.149 |
| C-N | CC(=O)CNC([NH])=O + [CH2][N+](=O)[O-] | 4.072 |
| C-N | [CH2]C(C)=O + [NH]C(=O)NC[N+](=O)[O-] | 3.877 |
| C-C | [CH3] + O=[C]CNC(=O)NC[N+](=O)[O-] | 3.798 |
| C-H | CC(=O)CNC(=O)N[CH][N+](=O)[O-] + [H] | 3.795 |
| C-H | CC(=O)[CH]NC(=O)NC[N+](=O)[O-] + [H] | 3.552 |
| C-C | C[C]=O + [CH2]NC(=O)NC[N+](=O)[O-] | 3.459 |
| C-N | [CH2]NC(=O)NCC(C)=O + O=[N+][O-] | 2.481 |

**O=C(O)c1nc[nH]n1**

| bond | radicals formed | bond dissociation enthalpy (eV) |
| --- | --- | --- |
| C-H | O=C(O)c1n[c][nH]n1 + [H] | 5.178 |
| N-H | O=C(O)C1=N[N]C=N1 + [H] | 4.861 |
| O-H | [O]C(=O)c1nc[nH]n1 + [H] | 4.789 |
| C-O | O=[C]c1nc[nH]n1 + [OH] | 4.749 |
| C-C | O=[C]O + [c]1nc[nH]n1 | 4.705 |

**C=CCOC=C[N+](=O)[O-]**

| bond | radicals formed | bond dissociation enthalpy (eV) |
| --- | --- | --- |
| C-H | C=CCOC=[C][N+](=O)[O-] + [H] | 5.085 |
| C-H | [CH]=CCOC=C[N+](=O)[O-] + [H] | 4.843 |
| C-H | C=CCO[C]=C[N+](=O)[O-] + [H] | 4.826 |
| C-H | C=[C]COC=C[N+](=O)[O-] + [H] | 4.757 |
| C-O | C=CC[O] + [CH]=C[N+](=O)[O-] | 4.529 |
| C-C | [CH]=C + [CH2]OC=C[N+](=O)[O-] | 4.341 |
| C-H | C=C[CH]OC=C[N+](=O)[O-] + [H] | 3.640 |
| C-N | [CH]=COCC=C + O=[N+][O-] | 3.170 |
| C-O | [CH2]C=C + [O]C=C[N+](=O)[O-] | 2.393 |

**NCCNS(=O)(=O)CBr**

| bond | radicals formed | bond dissociation enthalpy (eV) |
| --- | --- | --- |
| N-H | NCC[N]S(=O)(=O)CBr + [H] | 4.530 |
| N-H | [NH]CCNS(=O)(=O)CBr + [H] | 4.361 |
| C-H | NCCNS(=O)(=O)[CH]Br + [H] | 4.282 |
| C-H | NC[CH]NS(=O)(=O)CBr + [H] | 4.075 |
| C-N | [CH2]CN + [NH]S(=O)(=O)CBr | 4.068 |
| C-H | N[CH]CNS(=O)(=O)CBr + [H] | 4.052 |
| C-N | [NH2] + [CH2]CNS(=O)(=O)CBr | 3.867 |
| C-C | [CH2]N + [CH2]NS(=O)(=O)CBr | 3.496 |
| N-S | [NH]CCN + O=[S](=O)CBr | 3.406 |
| C-S | NCCN[S](=O)=O + [CH2]Br | 3.027 |
| C-Br | [CH2]S(=O)(=O)NCCN + [Br] | 2.998 |

**CC(=O)NCOc1cccc(C(F)(F)F)c1**

| bond | radicals formed | bond dissociation enthalpy (eV) |
| --- | --- | --- |
| C-F | CC(=O)NCOc1cccc([C](F)F)c1 + [F] | 5.180 |
| C-H | CC(=O)NCOc1cc[c]c(C(F)(F)F)c1 + [H] | 4.989 |
| C-H | CC(=O)NCOc1[c]c(C(F)(F)F)ccc1 + [H] | 4.982 |
| C-H | CC(=O)NCOc1[c]ccc(C(F)(F)F)c1 + [H] | 4.980 |
| C-H | CC(=O)NCOc1c[c]cc(C(F)(F)F)c1 + [H] | 4.904 |
| C-C | CC(=O)NCOc1c[c]ccc1 + F[C](F)F | 4.789 |
| N-H | CC(=O)[N]COc1cccc(C(F)(F)F)c1 + [H] | 4.741 |
| C-O | CC(=O)NC[O] + FC(F)(F)c1c[c]ccc1 | 4.452 |
| C-H | [CH2]C(=O)NCOc1cccc(C(F)(F)F)c1 + [H] | 4.277 |
| C-N | CC([NH])=O + [CH2]Oc1cccc(C(F)(F)F)c1 | 4.209 |
| C-N | C[C]=O + [NH]COc1cccc(C(F)(F)F)c1 | 4.205 |
| C-H | CC(=O)N[CH]Oc1cccc(C(F)(F)F)c1 + [H] | 4.161 |
| C-C | [CH3] + O=[C]NCOc1cccc(C(F)(F)F)c1 | 3.900 |
| C-O | [CH2]NC(C)=O + [O]c1cccc(C(F)(F)F)c1 | 2.834 |

**C=Cc1cc(O)c(C(=O)OC)o1**

| bond | radicals formed | bond dissociation enthalpy (eV) |
| --- | --- | --- |
| C-C | [CH]=C + COC(=O)c1o[c]cc1O | 5.473 |
| C-O | C=Cc1c[c]c(C(=O)OC)o1 + [OH] | 5.281 |
| C-H | C=Cc1[c]c(O)c(C(=O)OC)o1 + [H] | 5.269 |
| C-C | C=Cc1cc(O)[c]o1 + CO[C]=O | 5.244 |
| C-H | [CH]=Cc1cc(O)c(C(=O)OC)o1 + [H] | 4.901 |
| C-H | C=[C]c1cc(O)c(C(=O)OC)o1 + [H] | 4.486 |
| C-O | C=Cc1cc(O)c([C]=O)o1 + C[O] | 4.399 |
| C-H | [CH2]OC(=O)c1oc(C=C)cc1O + [H] | 4.309 |
| O-H | C=Cc1cc([O])c(C(=O)OC)o1 + [H] | 3.921 |